Electron affinities of radicals, calculated (isolated molecules, 298.15 K, machine-learned potential, ±0.5 kcal/mol):

| radical | anion | electron affinity (kcal/mol) |
| --- | --- | --- |
| [C]#CCC(C)CC(C)(C)C | [C-]#CCC(C)CC(C)(C)C | 68.6 |